**Conformers of Sc1ccc(S)s1, computed (gas phase, atoms numbered as in the SMILES, hydrogens last, from a machine-learned potential, ±0.4 kJ/mol)**

conformer	shape	relative energy (kJ/mol)
1	H8-S1-C2-C3 -104°; C4-C5-S6-H11 105°	0.00
2	H8-S1-C2-C3 -180°; C4-C5-S6-H11 -178°	14.32
3	H8-S1-C2-C3 2°; C4-C5-S6-H11 0°	17.89

11
Sc1ccc(S)s1 conformer 1, 0.00 kJ/mol
S 2.00 1.34 1.86
C 0.81 0.65 0.76
C 0.95 0.48 -0.60
C -0.22 -0.05 -1.20
C -1.22 -0.28 -0.30
S -2.84 -0.87 -0.65
S -0.76 0.19 1.29
H 2.41 0.18 2.40
H 1.86 0.73 -1.12
H -0.32 -0.27 -2.25
H -2.66 -2.12 -0.20

11
Sc1ccc(S)s1 conformer 2, 14.32 kJ/mol
S 0.34 0.79 2.87
C 0.09 0.41 1.17
C -0.60 1.16 0.28
C -0.63 0.59 -1.03
C 0.05 -0.60 -1.09
S 0.24 -1.59 -2.52
S 0.73 -1.01 0.43
H 1.07 -0.30 3.16
H -1.08 2.10 0.53
H -1.14 1.03 -1.87
H 0.93 -2.57 -1.93

11
Sc1ccc(S)s1 conformer 3, 17.89 kJ/mol
S 0.59 -2.65 -1.50
C 0.21 -1.13 -0.72
C 0.58 -0.65 0.51
C 0.06 0.65 0.77
C -0.69 1.14 -0.26
S -1.52 2.67 -0.42
S -0.77 0.01 -1.57
H 1.28 -3.14 -0.47
H 1.19 -1.21 1.20
H 0.24 1.19 1.68
H -1.17 3.12 0.78